## Bonds broken and formed (computed, isolated molecules, 298.15 K, bond dissociation enthalpies in kJ/mol, ±2 kJ/mol)

CC(=O)OCCCC#N + hydrogen sulfide, S → CC(=O)OCS + CCC#N
Broken: C-C in CC(=O)OCCCC#N 380.2, S-H in hydrogen sulfide, S 380.5
Formed: C-S in CC(=O)OCS 311.9, C-H in CCC#N 430.4
ΔH = 760.7 - 742.3 = 18.4 kJ/mol